# Conformers, calculated (isolated molecules, atoms numbered as in the SMILES, hydrogens last, from a machine-learned potential, ±0.1 kcal/mol)

## c1ncc(O[C@H]2CCCC[C@@H]3NCCC[C@@H]32)nn1

conformer	shape	energy above the lowest (kcal/mol)
1	C3-C4-O5-C6 180°; C4-O5-C6-C7 80°; C10 on C11 axial; C6 on C16 equatorial	0.00
2	C3-C4-O5-C6 -179°; C4-O5-C6-C7 73°; C10 on C11 axial; C6 on C16 equatorial	1.42
3	C3-C4-O5-C6 -180°; C4-O5-C6-C7 -62°; C10 on C11 axial; C6 on C16 equatorial	2.41
4	C3-C4-O5-C6 180°; C4-O5-C6-C7 79°	2.89

## CS[C@H]1CSCC[C@@H]1F

conformer	shape	energy above the lowest (kcal/mol)
1	C1-S2-C3-C4 157°; S2 on C3 equatorial; F9 on C8 equatorial	0.00
2	C1-S2-C3-C4 70°; S2 on C3 equatorial; F9 on C8 equatorial	1.00
3	C1-S2-C3-C4 -74°; S2 on C3 equatorial; F9 on C8 equatorial	1.39
4	C1-S2-C3-C4 173°	4.32
5	C1-S2-C3-C4 77°	4.36

## CCN(C)/C=C/C(=O)O

conformer	shape	energy above the lowest (kcal/mol)
1	C1-C2-N3-C4 -70°; C2-N3-C5-C6 -163°; C5-C6-C7-O8 0°; C6-C7-O9-H20 180°	0.00
2	C1-C2-N3-C4 -85°; C2-N3-C5-C6 4°; C5-C6-C7-O8 0°; C6-C7-O9-H20 180°	0.48
3	C1-C2-N3-C4 -70°; C2-N3-C5-C6 -163°; C5-C6-C7-O8 -179°; C6-C7-O9-H20 -179°	0.68
4	C1-C2-N3-C4 -84°; C2-N3-C5-C6 5°; C5-C6-C7-O8 179°; C6-C7-O9-H20 180°	1.19

## CCN(C)/C=C\C(=O)O

conformer	shape	energy above the lowest (kcal/mol)
1	C1-C2-N3-C4 76°; C2-N3-C5-C6 164°; C5-C6-C7-O8 -12°; C6-C7-O9-H20 175°	0.00
2	C1-C2-N3-C4 75°; C2-N3-C5-C6 13°; C5-C6-C7-O8 5°; C6-C7-O9-H20 -177°	0.39
3	C1-C2-N3-C4 91°; C2-N3-C5-C6 -13°; C5-C6-C7-O8 -9°; C6-C7-O9-H20 178°	0.50
4	C1-C2-N3-C4 44°; C2-N3-C5-C6 -14°; C5-C6-C7-O8 -11°; C6-C7-O9-H20 175°	2.08
5	C1-C2-N3-C4 78°; C2-N3-C5-C6 165°; C5-C6-C7-O8 167°; C6-C7-O9-H20 -177°	2.81